## Conformers of CP(C)/C=C(/O)CCCO, calculated (gas phase, atoms numbered as in the SMILES, hydrogens last, ±0.004 eV)

conformer: shape, ΔE (eV)
1: C1-P2-C4-C5 134°; C4-C5-O6-H18 -170°; C4-C5-C7-C8 99°; C5-C7-C8-C9 50°; C7-C8-C9-O10 50°; hydrogen bond O6-H···O10 1.95 Å, 0.000
2: C1-P2-C4-C5 -132°; C4-C5-O6-H18 176°; C4-C5-C7-C8 101°; C5-C7-C8-C9 -70°; C7-C8-C9-O10 -63°, 0.024
3: C1-P2-C4-C5 -135°; C4-C5-O6-H18 1°; C4-C5-C7-C8 -91°; C5-C7-C8-C9 -50°; C7-C8-C9-O10 -56°, 0.031
4: C1-P2-C4-C5 123°; C4-C5-O6-H18 0°; C4-C5-C7-C8 -113°; C5-C7-C8-C9 64°; C7-C8-C9-O10 176°, 0.098
5: C1-P2-C4-C5 133°; C4-C5-O6-H18 0°; C4-C5-C7-C8 112°; C5-C7-C8-C9 -65°; C7-C8-C9-O10 -176°, 0.100